Calculated positions (Å) and forces (kJ/mol/Å, ±0.9), a distorted molecule. Atoms in the order of the SMILES, hydrogens last

Cl[C@@H]1CC[C@@H]1Br:

Energy above the relaxed shape: 54.7 kJ/mol

atom x y z Fx Fy Fz
Cl1 1.931 1.740 -0.208 9.8 20.9 9.5
C2 0.874 0.443 0.295 223.7 -289.7 49.2
C3 0.503 -0.678 -0.782 -23.0 75.0 176.5
C4 -0.888 -0.758 0.035 253.3 -170.4 108.5
C5 -0.566 0.627 0.571 -122.3 65.4 240.2
Br6 -1.309 2.013 -0.498 -53.3 39.6 -32.7
H7 1.373 -0.096 1.218 -90.8 111.2 -166.4
H8 0.386 -0.184 -1.731 -22.9 -1.5 -38.9
H9 1.163 -1.541 -0.859 -19.0 9.6 10.1
H10 -0.850 -1.614 0.863 -22.1 189.3 -173.3
H11 -1.720 -0.797 -0.589 -148.1 -38.1 -65.0
H12 -0.832 0.851 1.643 14.6 -11.2 -117.5